## Vibrations (calculated, isolated molecules, harmonic)

### CO[C@H]1C[C@@H]2CCOC[C@@]21C(=O)c1ccc2ccccc2c1, C19H20O3

Harmonic vibrations (cm^-1): 31, 41, 66, 74, 105, 110, 124, 150, 168, 184, 190, 216, 247, 264, 267, 351, 358, 380, 383, 402, 440, 461, 472, 486, 490, 522, 528, 556, 609, 635, 646, 659, 720, 738, 770, 783, 787, 825, 835, 840, 862, 879, 890, 908, 930, 955, 971, 975, 981, 992, 999, 1001, 1007, 1036, 1039, 1068, 1087, 1118, 1143, 1157, 1160, 1162, 1165, 1172, 1187, 1191, 1198, 1219, 1237, 1244, 1255, 1260, 1274, 1288, 1291, 1303, 1314, 1335, 1350, 1382, 1387, 1393, 1396, 1401, 1422, 1423, 1470, 1479, 1488, 1490, 1493, 1500, 1503, 1509, 1516, 1545, 1620, 1642, 1676, 1718, 2971, 2986, 3001, 3003, 3037, 3064, 3068, 3082, 3109, 3115, 3120, 3133, 3143, 3175, 3178, 3180, 3194, 3206, 3207, 3209
Zero-point energy: 220.4 kcal/mol
Entropy at 298.15 K (vibrations below 60 cm^-1 counted as 60): 576.5 J/(mol K)
Rotational constants (GHz): 0.546, 0.170, 0.164

### CO[C@H]1C[C@H]2CCOC[C@@H]2O1, C8H14O3

Harmonic vibrations (cm^-1): 52, 118, 141, 188, 218, 272, 315, 335, 356, 396, 468, 492, 542, 602, 641, 718, 822, 857, 887, 916, 970, 991, 1002, 1009, 1033, 1081, 1102, 1137, 1149, 1158, 1171, 1180, 1186, 1205, 1213, 1250, 1269, 1292, 1310, 1324, 1339, 1352, 1369, 1387, 1404, 1410, 1418, 1434, 1478, 1488, 1497, 1498, 1504, 1514, 1522, 2985, 2995, 3003, 3013, 3016, 3037, 3040, 3070, 3091, 3094, 3114, 3122, 3130, 3150
Zero-point energy: 138.4 kcal/mol
Entropy at 298.15 K (vibrations below 60 cm^-1 counted as 60): 406.5 J/(mol K)
Rotational constants (GHz): 2.605, 0.693, 0.597

### CO[C@H]1C[C@@H]2CCOC[C@@H]2O1, C8H14O3

Harmonic vibrations (cm^-1): 44, 110, 134, 172, 206, 240, 298, 316, 373, 404, 469, 522, 575, 680, 724, 767, 816, 843, 884, 893, 916, 976, 1008, 1015, 1043, 1055, 1075, 1082, 1126, 1146, 1157, 1183, 1186, 1210, 1241, 1259, 1261, 1285, 1312, 1333, 1348, 1359, 1384, 1390, 1393, 1406, 1411, 1427, 1477, 1479, 1486, 1494, 1497, 1508, 1522, 2969, 2976, 3003, 3013, 3037, 3040, 3060, 3076, 3091, 3093, 3111, 3115, 3128, 3150
Zero-point energy: 138.4 kcal/mol
Entropy at 298.15 K (vibrations below 60 cm^-1 counted as 60): 407.9 J/(mol K)
Rotational constants (GHz): 2.487, 0.751, 0.645

### CO[C@H]1C[C@H]2CCSC[C@@H]2CC[C@@]1(Cc1ccccc1)N(C)CCl, C20H30ClNOS

Harmonic vibrations (cm^-1): 27, 34, 44, 56, 72, 74, 90, 121, 129, 130, 148, 160, 171, 191, 218, 222, 232, 238, 258, 268, 301, 322, 325, 342, 356, 375, 381, 402, 417, 420, 448, 469, 497, 507, 513, 544, 549, 588, 617, 629, 634, 715, 717, 739, 753, 773, 781, 814, 834, 860, 864, 867, 895, 922, 938, 942, 957, 969, 980, 993, 1007, 1019, 1019, 1050, 1052, 1054, 1069, 1077, 1091, 1095, 1103, 1125, 1132, 1135, 1137, 1155, 1162, 1164, 1173, 1182, 1185, 1194, 1198, 1224, 1227, 1236, 1237, 1245, 1260, 1274, 1288, 1294, 1316, 1323, 1333, 1336, 1342, 1349, 1358, 1361, 1366, 1375, 1385, 1398, 1411, 1416, 1420, 1442, 1470, 1478, 1479, 1480, 1482, 1488, 1488, 1492, 1494, 1504, 1510, 1517, 1522, 1524, 1531, 1534, 1630, 1653, 2991, 2997, 3006, 3017, 3022, 3027, 3032, 3037, 3040, 3044, 3048, 3055, 3059, 3073, 3078, 3085, 3089, 3102, 3103, 3104, 3115, 3134, 3139, 3159, 3168, 3177, 3188, 3195, 3207, 3228
Zero-point energy: 296.8 kcal/mol
Entropy at 298.15 K (vibrations below 60 cm^-1 counted as 60): 675.3 J/(mol K)
Rotational constants (GHz): 0.218, 0.185, 0.131

### CO[C@H]1C[C@@H]2CCSC[C@H]2CC[C@]1(Cc1ccccc1)N(C)CCl, C20H30ClNOS

Harmonic vibrations (cm^-1): 24, 37, 47, 58, 65, 86, 92, 110, 119, 160, 166, 167, 184, 194, 210, 220, 228, 246, 261, 288, 297, 319, 352, 364, 368, 382, 412, 420, 425, 437, 453, 466, 483, 505, 519, 536, 568, 586, 616, 629, 636, 706, 707, 726, 758, 766, 773, 815, 839, 852, 856, 884, 896, 907, 928, 945, 952, 970, 975, 982, 1000, 1002, 1019, 1030, 1047, 1051, 1062, 1070, 1083, 1093, 1106, 1115, 1132, 1137, 1139, 1143, 1156, 1162, 1166, 1172, 1188, 1199, 1201, 1224, 1232, 1232, 1242, 1255, 1257, 1268, 1277, 1304, 1312, 1314, 1330, 1343, 1348, 1350, 1357, 1358, 1370, 1378, 1382, 1388, 1403, 1412, 1422, 1424, 1458, 1478, 1479, 1482, 1484, 1487, 1491, 1492, 1498, 1500, 1502, 1516, 1520, 1522, 1530, 1534, 1632, 1654, 2978, 2981, 3004, 3014, 3017, 3019, 3023, 3037, 3038, 3046, 3058, 3058, 3059, 3063, 3072, 3090, 3091, 3093, 3094, 3115, 3119, 3137, 3139, 3148, 3164, 3177, 3187, 3197, 3205, 3267
Zero-point energy: 296.7 kcal/mol
Entropy at 298.15 K (vibrations below 60 cm^-1 counted as 60): 670.3 J/(mol K)
Rotational constants (GHz): 0.312, 0.143, 0.122

### CO[C@H]1C[C@@H]2CCSC[C@H]2CC[C@@]1(Cc1ccccc1)N(C)CCl, C20H30ClNOS

Harmonic vibrations (cm^-1): 11, 23, 41, 61, 68, 94, 94, 117, 141, 143, 160, 176, 188, 202, 208, 210, 220, 244, 255, 293, 299, 317, 332, 348, 361, 385, 397, 412, 419, 428, 459, 474, 488, 494, 513, 572, 590, 606, 616, 630, 643, 703, 714, 719, 774, 775, 785, 821, 834, 858, 865, 874, 893, 917, 923, 939, 954, 980, 993, 995, 1006, 1006, 1020, 1041, 1043, 1052, 1065, 1080, 1081, 1086, 1100, 1125, 1130, 1141, 1143, 1154, 1170, 1172, 1175, 1181, 1186, 1200, 1204, 1219, 1232, 1242, 1245, 1251, 1277, 1281, 1290, 1305, 1317, 1327, 1333, 1339, 1349, 1354, 1358, 1367, 1376, 1382, 1391, 1396, 1406, 1410, 1421, 1434, 1460, 1460, 1472, 1476, 1478, 1483, 1486, 1489, 1492, 1494, 1500, 1505, 1514, 1522, 1526, 1531, 1629, 1651, 2989, 3001, 3002, 3010, 3012, 3015, 3021, 3022, 3026, 3034, 3040, 3052, 3061, 3063, 3068, 3075, 3089, 3093, 3094, 3107, 3112, 3128, 3146, 3154, 3171, 3180, 3190, 3202, 3209, 3231
Zero-point energy: 296.9 kcal/mol
Entropy at 298.15 K (vibrations below 60 cm^-1 counted as 60): 669.4 J/(mol K)
Rotational constants (GHz): 0.265, 0.140, 0.117